**Calculated reaction enthalpies from bond strengths (isolated molecules, 298.15 K, bond dissociation enthalpies in kJ/mol, from a machine-learned potential, ±2 kJ/mol)**

O=C(O)CC(O)CCO + N (ammonia) → NC(O)CCO + CC(=O)O (acetic acid): ΔH 16.2 kJ/mol
  broken: C-C in O=C(O)CC(O)CCO 348.9, N-H in N (ammonia) 448.6
  formed: C-N in NC(O)CCO 368.7, C-H in CC(=O)O (acetic acid) 412.6

O=C(O)CC(O)CCc1ccccc1 + OO (hydrogen peroxide) → O (water) + O=C(CC(O)CCc1ccccc1)OO: ΔH -15.1 kJ/mol
  broken: H-O in O=C(O)CC(O)CCc1ccccc1 465.6, O-O in OO (hydrogen peroxide) 209.5
  formed: H-O in O (water) 496.4, O-O in O=C(CC(O)CCc1ccccc1)OO 193.8